Computed tautomeric equilibria (isolated molecules, 298.15 K, from a machine-learned potential, ±1.7 kJ/mol)

| tautomer A | tautomer B | ΔH (A to B) (kJ/mol) | ΔG (A to B) (kJ/mol) |
| --- | --- | --- | --- |
| C=CNC(C=C)C(C)(C)C | C=CC(N=CC)C(C)(C)C | -29.7 | -32.1 |
| C=CNC(C=C)C(C)=O | CC=NC(=CC)C(C)=O | -41.4 | -45.7 |
| C=CNC(C=C)C(C)=O | C=CC(N=CC)C(C)=O | -15.1 | -19.4 |
| C=CNC(C=C)C(C)=O | C=CC(N=CC)C(=C)O | 29.1 | 27.5 |
| C=CNC(C=C)C(C)=O | C=CNC(=CC)C(C)=O | -29.8 | -29.9 |